# Computed reaction enthalpies from bond strengths (isolated molecules, 298.15 K, bond dissociation enthalpies in kcal/mol, machine-learned potential, ±0.5 kcal/mol)

CCc1ccc(C2CC2)cc1 + BrBr → CCc1ccc(Br)cc1 + BrC1CC1
Broken: C-C in CCc1ccc(C2CC2)cc1 112.6, Br-Br in BrBr 46.0
Formed: C-Br in CCc1ccc(Br)cc1 82.4, C-Br in BrC1CC1 77.5
ΔH = 158.6 - 159.9 = -1.3 kcal/mol

COC(=O)C(C)(N)O + OO → COO + CC(N)(O)C(=O)O
Broken: O-C in COC(=O)C(C)(N)O 100.7, O-O in OO 50.1
Formed: O-O in COO 44.1, C-O in CC(N)(O)C(=O)O 110.9
ΔH = 150.8 - 155.0 = -4.2 kcal/mol